**Computed bond strengths (gas phase, 298.15 K, machine-learned potential, ±1.9 kJ/mol)**

ClCC1COCO1:

bond: radicals formed | bond dissociation enthalpy (kJ/mol)
C-H: Cl[CH]C1COCO1 + [H] | 416
C-H: ClCC1[CH]OCO1 + [H] | 403
C-H: ClCC1CO[CH]O1 + [H] | 394
C-H: ClC[C]1COCO1 + [H] | 389
C-C: [CH2]Cl + [CH]1COCO1 | 361
C-Cl: [Cl] + [CH2]C1COCO1 | 359

Clc1ccc(C2COCO2)cc1:

C-H: Clc1[c]cc(C2COCO2)cc1 + [H] | 479
C-H: Clc1c[c]c(C2COCO2)cc1 + [H] | 475
C-C: Clc1cc[c]cc1 + [CH]1COCO1 | 419
C-Cl: [Cl] + [c]1ccc(C2COCO2)cc1 | 406
C-H: Clc1ccc(C2[CH]OCO2)cc1 + [H] | 398
C-H: Clc1ccc(C2CO[CH]O2)cc1 + [H] | 391
C-H: Clc1ccc([C]2COCO2)cc1 + [H] | 345

FC(F)C1COCO1:

C-F: [F] + F[CH]C1COCO1 | 503
C-H: F[C](F)C1COCO1 + [H] | 430
C-H: FC(F)C1[CH]OCO1 + [H] | 402
C-H: FC(F)[C]1COCO1 + [H] | 400
C-H: FC(F)C1CO[CH]O1 + [H] | 395
C-C: F[CH]F + [CH]1COCO1 | 380

FC1COCO1:

C-F: [F] + [CH]1COCO1 | 491
C-H: F[C]1COCO1 + [H] | 425
C-H: FC1[CH]OCO1 + [H] | 399
C-H: FC1CO[CH]O1 + [H] | 399